## Calculated conformers of NC(=O)Nc1cnc(/C=C/n2cncn2)nc1 (gas phase, atoms numbered as in the SMILES, hydrogens last, ±0.1 kcal/mol)

conformer: shape, energy above the lowest (kcal/mol)
- 1: H18-N1-C2-O3 151°; N1-C2-N4-C5 -177°; C2-N4-C5-C6 169°; N7-C8-C9-C10 -179°; C9-C10-N11-C12 -179°, 0.00
- 2: H18-N1-C2-O3 -13°; N1-C2-N4-C5 178°; C2-N4-C5-C6 12°; N7-C8-C9-C10 180°; C9-C10-N11-C12 180°, 0.32
- 3: H18-N1-C2-O3 -150°; N1-C2-N4-C5 177°; C2-N4-C5-C6 13°; N7-C8-C9-C10 180°; C9-C10-N11-C12 0°, 1.19
- 4: H18-N1-C2-O3 151°; N1-C2-N4-C5 -177°; C2-N4-C5-C6 169°; N7-C8-C9-C10 -180°; C9-C10-N11-C12 0°, 1.24
- 5: H18-N1-C2-O3 -153°; N1-C2-N4-C5 0°; C2-N4-C5-C6 49°; N7-C8-C9-C10 -1°; C9-C10-N11-C12 180°, 1.31